Binding of pairs of molecules (computed, gas phase, best geometry found, against the relaxed molecules far apart, ±0.1 kcal/mol)

pair                energy gained on contact (kcal/mol)
O=CC/C=C/Cl with N  4.4
O with ClC(Cl)Cl    4.2

15
O=CC/C=C/Cl and N, energy gained on contact 4.4 kcal/mol
O 1.2356 -0.3527 -1.5345
C 0.1291 -0.3007 -2.0124
C -1.1368 -0.0858 -1.2219
C -0.9000 0.0989 0.2406
C -1.4072 -0.7347 1.1404
Cl -1.1277 -0.5564 2.8350
H -0.0137 -0.4118 -3.1016
H -1.7969 -0.9344 -1.4222
H -1.6332 0.7876 -1.6576
H -0.2693 0.9203 0.5569
H -2.0258 -1.5853 0.8950
N 2.0693 1.0146 1.2891
H 2.0869 0.4403 0.4545
H 3.0232 1.2822 1.4903
H 1.7663 0.4177 2.0483

8
O and ClC(Cl)Cl, energy gained on contact 4.2 kcal/mol
O -1.4657 1.2210 0.1740
H -1.4096 1.2823 -0.7811
H -2.3937 1.3435 0.3773
Cl 0.4674 -2.3851 0.2278
C 0.9795 -0.7059 0.1067
Cl 1.0342 -0.1964 -1.5838
Cl 2.5436 -0.4701 0.8743
H 0.2444 -0.0893 0.6047